## Reaction thermochemistry, calculated (isolated molecules, 298.15 K, ±0.04 eV)

reaction: reaction enthalpy (eV) | Gibbs energy of reaction (eV)
c1ccc(Nc2cccc3c[nH]cc23)nc1 + O[N+](=O)[O-] (nitric acid) -> O=[N+]([O-])c1cccc(Nc2cccc3c[nH]cc23)n1 + O (water): -1.299 | -1.230
c1ccc(Nc2cccc3c[nH]cc23)nc1 + ClCl (chlorine) -> Clc1cccc(Nc2cccc3c[nH]cc23)n1 + Cl (hydrogen chloride): -1.356 | -1.325
c1ccc(Nc2cccc3c[nH]cc23)nc1 + ClCl (chlorine) -> Clc1cccnc1Nc1cccc2c[nH]cc12 + Cl (hydrogen chloride): -1.254 | -1.222
c1ccc(Nc2cccc3c[nH]cc23)nc1 + O[N+](=O)[O-] (nitric acid) -> O=[N+]([O-])c1ccnc(Nc2cccc3c[nH]cc23)c1 + O (water): -1.280 | -1.209
c1ccc(OC2CCNCCc3cccnc32)cc1 + O[N+](=O)[O-] (nitric acid) -> O=[N+]([O-])c1ccnc2c1CCNCCC2Oc1ccccc1 + O (water): -1.086 | -1.014
c1ccc(OC2CCNCCc3cccnc32)cc1 + ClCl (chlorine) -> ClC1CNCCC(Oc2ccccc2)c2ncccc21 + Cl (hydrogen chloride): -1.274 | -1.239
c1ccc(OC2CCNCCc3cccnc32)cc1 + O[N+](=O)[O-] (nitric acid) -> O=[N+]([O-])c1ccccc1OC1CCNCCc2cccnc21 + O (water): -1.009 | -0.937
c1ccc(OC2CCNCCc3cccnc32)cc1 + ClCl (chlorine) -> Clc1ccccc1OC1CCNCCc2cccnc21 + Cl (hydrogen chloride): -1.104 | -1.078
c1ccc(OCC2NCC3NCCC32)nc1 + ClCl (chlorine) -> Clc1cccnc1OCC1NCC2NCCC21 + Cl (hydrogen chloride): -1.182 | -1.143
c1ccc(OCC2NCC3NCCC32)nc1 + ClCl (chlorine) -> ClC12CCNC1CNC2COc1ccccn1 + Cl (hydrogen chloride): -1.303 | -1.271
c1ccc(OCC2NCC3NCCC32)nc1 + ClCl (chlorine) -> Clc1cccc(OCC2NCC3NCCC32)n1 + Cl (hydrogen chloride): -1.315 | -1.284
c1ccc(OCC2NCC3NCCC32)nc1 + O[N+](=O)[O-] (nitric acid) -> O=[N+]([O-])c1ccnc(OCC2NCC3NCCC32)c1 + O (water): -1.214 | -1.141
c1ccc(OCn2nnnc2Oc2cccc3oncc23)cc1 + O[N+](=O)[O-] (nitric acid) -> O=[N+]([O-])c1cc(Oc2nnnn2COc2ccccc2)c2cnoc2c1 + O (water): -1.232 | -1.155
c1ccc(OCn2nnnc2Oc2cccc3oncc23)cc1 + ClCl (chlorine) -> Clc1ccc(Oc2nnnn2COc2ccccc2)c2cnoc12 + Cl (hydrogen chloride): -1.133 | -1.100
c1ccc(OCn2nnnc2Oc2cccc3oncc23)cc1 + ClCl (chlorine) -> ClC(Oc1ccccc1)n1nnnc1Oc1cccc2oncc12 + Cl (hydrogen chloride): -1.120 | -1.090
c1ccc(OCn2nnnc2Oc2cccc3oncc23)cc1 + O[N+](=O)[O-] (nitric acid) -> O=[N+]([O-])c1ccc(OCn2nnnc2Oc2cccc3oncc23)cc1 + O (water): -1.367 | -1.278